# Vibrations, calculated (gas phase, harmonic)

## CC(=O)O[C@H](Cl)CCC1CCC1, C9H15ClO2

Harmonic vibrations (cm^-1): 33, 44, 47, 70, 92, 97, 134, 164, 203, 222, 256, 355, 394, 434, 461, 488, 598, 626, 657, 753, 779, 787, 813, 884, 911, 938, 947, 970, 985, 1001, 1035, 1044, 1072, 1097, 1122, 1137, 1179, 1202, 1219, 1251, 1256, 1259, 1262, 1271, 1279, 1298, 1321, 1333, 1374, 1394, 1412, 1415, 1480, 1482, 1484, 1487, 1490, 1502, 1518, 1823, 3015, 3037, 3047, 3053, 3055, 3066, 3069, 3070, 3105, 3112, 3115, 3133, 3135, 3142, 3185
Zero-point energy: 6.260 eV
Entropy at 298.15 K (vibrations below 60 cm^-1 counted as 60): 493.2 J/(mol K)
Rotational constants (GHz): 1.350, 0.347, 0.294

## CC(=O)O[C@H](Cl)CCF, C5H8ClFO2

Harmonic vibrations (cm^-1): 52, 56, 78, 99, 105, 195, 220, 308, 363, 428, 446, 550, 597, 652, 699, 866, 904, 936, 1012, 1072, 1073, 1090, 1119, 1142, 1232, 1250, 1280, 1331, 1356, 1406, 1421, 1430, 1472, 1480, 1487, 1523, 1828, 3059, 3067, 3076, 3112, 3134, 3143, 3154, 3185
Zero-point energy: 3.564 eV
Entropy at 298.15 K (vibrations below 60 cm^-1 counted as 60): 425.9 J/(mol K)
Rotational constants (GHz): 2.220, 0.756, 0.681

## CC(=O)OCC[C@H](Cl)C(F)(F)F, C6H8ClF3O2

Harmonic vibrations (cm^-1): 28, 39, 43, 66, 81, 139, 163, 193, 230, 304, 336, 365, 426, 440, 495, 547, 572, 611, 656, 690, 733, 832, 882, 925, 937, 1016, 1073, 1083, 1101, 1126, 1163, 1207, 1242, 1269, 1298, 1312, 1331, 1367, 1406, 1418, 1429, 1480, 1484, 1488, 1498, 1804, 3067, 3068, 3095, 3116, 3127, 3142, 3158, 3184
Zero-point energy: 3.923 eV
Entropy at 298.15 K (vibrations below 60 cm^-1 counted as 60): 477.9 J/(mol K)
Rotational constants (GHz): 1.257, 0.446, 0.396

## CC(=O)OCC[C@H](Cl)N(C)C, C7H14ClNO2

Harmonic vibrations (cm^-1): 41, 48, 64, 81, 118, 137, 170, 192, 223, 237, 272, 312, 331, 370, 416, 456, 468, 583, 613, 638, 690, 777, 834, 882, 1003, 1011, 1066, 1074, 1081, 1091, 1108, 1126, 1158, 1188, 1215, 1238, 1282, 1296, 1325, 1338, 1371, 1407, 1424, 1436, 1448, 1481, 1482, 1488, 1491, 1499, 1503, 1512, 1524, 1532, 1793, 3001, 3004, 3067, 3081, 3091, 3091, 3102, 3110, 3131, 3133, 3142, 3144, 3156, 3182
Zero-point energy: 5.789 eV
Entropy at 298.15 K (vibrations below 60 cm^-1 counted as 60): 482.0 J/(mol K)
Rotational constants (GHz): 1.728, 0.447, 0.412

## CC(=O)OCC[C@H](Cl)Oc1ccccc1, C11H13ClO3

Harmonic vibrations (cm^-1): 19, 38, 41, 54, 61, 87, 120, 158, 172, 237, 263, 325, 339, 402, 420, 430, 487, 505, 518, 609, 616, 623, 655, 702, 732, 765, 816, 834, 836, 904, 908, 931, 980, 1000, 1016, 1016, 1034, 1051, 1073, 1093, 1104, 1138, 1152, 1172, 1197, 1238, 1262, 1270, 1298, 1321, 1330, 1360, 1375, 1406, 1415, 1426, 1478, 1480, 1488, 1493, 1497, 1533, 1641, 1652, 1801, 3066, 3072, 3094, 3096, 3135, 3141, 3158, 3182, 3187, 3194, 3205, 3213, 3222
Zero-point energy: 6.098 eV
Entropy at 298.15 K (vibrations below 60 cm^-1 counted as 60): 521.2 J/(mol K)
Rotational constants (GHz): 0.809, 0.282, 0.249

## CC(=O)OCC[C@H](F)Cl, C5H8ClFO2

Harmonic vibrations (cm^-1): 35, 38, 62, 85, 145, 216, 241, 311, 382, 413, 448, 541, 606, 650, 691, 852, 918, 965, 1018, 1072, 1077, 1095, 1114, 1137, 1233, 1277, 1284, 1338, 1347, 1403, 1419, 1430, 1477, 1481, 1489, 1520, 1808, 3062, 3067, 3080, 3115, 3134, 3142, 3145, 3183
Zero-point energy: 3.567 eV
Entropy at 298.15 K (vibrations below 60 cm^-1 counted as 60): 425.5 J/(mol K)
Rotational constants (GHz): 2.565, 0.613, 0.591